## Effects of one substituent, calculated (isolated molecules, 298.15 K, ±0.02 eV)

### Bond dissociation enthalpy

substituent: molecule, product, bond dissociation enthalpy (eV)
amino: NCCc1ccc(N)cc1, N[CH]Cc1ccc(N)cc1 + [H], 3.988
hydroxy: Nc1ccc(CCO)cc1, Nc1ccc(C[CH]O)cc1 + [H], 4.127
nitro: Nc1ccc(CC[N+](=O)[O-])cc1, Nc1ccc(C[CH][N+](=O)[O-])cc1 + [H], 4.197
acetoxy: CC(=O)OCCc1ccc(N)cc1, CC(=O)O[CH]Cc1ccc(N)cc1 + [H], 4.276
fluoro: Nc1ccc(CCF)cc1, Nc1ccc(C[CH]F)cc1 + [H], 4.331
methylsulfonyl: CS(=O)(=O)CCc1ccc(N)cc1, CS(=O)(=O)[CH]Cc1ccc(N)cc1 + [H], 4.347
H: CCc1ccc(N)cc1, [CH2]Cc1ccc(N)cc1 + [H], 4.406

dimethylamino: CN(C)c1ccc2ccc([N+](=O)[O-])cc2n1, CN(C)c1[c]cc2ccc([N+](=O)[O-])cc2n1 + [H], 4.799
isopropyl: CC(C)c1ccc2ccc([N+](=O)[O-])cc2n1, CC(C)c1[c]cc2ccc([N+](=O)[O-])cc2n1 + [H], 4.889
amino: Nc1ccc2ccc([N+](=O)[O-])cc2n1, Nc1[c]cc2ccc([N+](=O)[O-])cc2n1 + [H], 4.896
ethyl: CCc1ccc2ccc([N+](=O)[O-])cc2n1, CCc1[c]cc2ccc([N+](=O)[O-])cc2n1 + [H], 4.899
cyclopropyl: O=[N+]([O-])c1ccc2ccc(C3CC3)nc2c1, O=[N+]([O-])c1ccc2c[c]c(C3CC3)nc2c1 + [H], 4.908
H: O=[N+]([O-])c1ccc2cccnc2c1, O=[N+]([O-])c1ccc2c[c]cnc2c1 + [H], 4.929
hydroxymethyl: O=[N+]([O-])c1ccc2ccc(CO)nc2c1, O=[N+]([O-])c1ccc2c[c]c(CO)nc2c1 + [H], 4.931
mercapto: O=[N+]([O-])c1ccc2ccc(S)nc2c1, O=[N+]([O-])c1ccc2c[c]c(S)nc2c1 + [H], 4.937
methoxy: COc1ccc2ccc([N+](=O)[O-])cc2n1, COc1[c]cc2ccc([N+](=O)[O-])cc2n1 + [H], 4.980
trifluoromethyl: O=[N+]([O-])c1ccc2ccc(C(F)(F)F)nc2c1, O=[N+]([O-])c1ccc2c[c]c(C(F)(F)F)nc2c1 + [H], 4.981
cyano: N#Cc1ccc2ccc([N+](=O)[O-])cc2n1, N#Cc1[c]cc2ccc([N+](=O)[O-])cc2n1 + [H], 4.991
fluoro: O=[N+]([O-])c1ccc2ccc(F)nc2c1, O=[N+]([O-])c1ccc2c[c]c(F)nc2c1 + [H], 5.002

### Proton affinity

substituent: molecule, product, proton affinity (eV)
fluoro: CS(=O)(=O)COC(=O)C(O)F, CS(=O)(=O)C[OH+]C(=O)C(O)F, 7.384
chloro: CS(=O)(=O)COC(=O)C(O)Cl, CS(=O)(=O)C[OH+]C(=O)C(O)Cl, 7.393
trifluoromethyl: CS(=O)(=O)COC(=O)C(O)C(F)(F)F, CS(=O)(=O)C[OH+]C(=O)C(O)C(F)(F)F, 7.426
bromo: CS(=O)(=O)COC(=O)C(O)Br, CS(=O)(=O)C[OH+]C(=O)C(O)Br, 7.521
ethynyl: C#CC(O)C(=O)OCS(C)(=O)=O, C#CC(O)C(=O)[OH+]CS(C)(=O)=O, 7.667
mercapto: CS(=O)(=O)COC(=O)C(O)S, CS(=O)(=O)C[OH+]C(=O)C(O)S, 7.672
methoxy: COC(O)C(=O)OCS(C)(=O)=O, COC(O)C(=O)[OH+]CS(C)(=O)=O, 7.827
methoxycarbonyl: COC(=O)C(O)C(=O)OCS(C)(=O)=O, COC(=O)C(O)C(=O)[OH+]CS(C)(=O)=O, 7.866
cyclopropyl: CS(=O)(=O)COC(=O)C(O)C1CC1, CS(=O)(=O)C[OH+]C(=O)C(O)C1CC1, 7.894
isopropyl: CC(C)C(O)C(=O)OCS(C)(=O)=O, CC(C)C(O)C(=O)[OH+]CS(C)(=O)=O, 7.906
tert-butyl: CC(C)(C)C(O)C(=O)OCS(C)(=O)=O, CC(C)(C)C(O)C(=O)[OH+]CS(C)(=O)=O, 7.957
benzyl: CS(=O)(=O)COC(=O)C(O)Cc1ccccc1, CS(=O)(=O)C[OH+]C(=O)C(O)Cc1ccccc1, 8.008